# Geometry, computed (isolated molecules, Å, at the energy minimum)

25
C10H14O
H 3.336 1.354 1.714
H -1.598 -2.511 1.553
H 2.352 4.083 1.835
H -2.455 -0.647 -1.701
C -2.389 -2.409 -0.440
C 0.736 1.479 -0.547
C -1.886 -1.126 -0.910
C 3.201 3.091 0.398
H 4.231 3.020 0.051
C -3.501 -2.928 -0.987
H 0.921 2.424 -1.040
H -0.209 -0.974 0.345
H -0.955 1.200 -1.741
H -2.135 -4.061 0.897
C 1.658 1.077 0.497
C -0.345 0.774 -0.953
C 2.739 1.765 0.909
H -3.898 -3.878 -0.658
H -0.620 -3.336 0.348
C -1.646 -3.121 0.651
H 1.457 0.136 0.994
H 2.594 3.437 -0.439
H -4.030 -2.408 -1.773
C -0.784 -0.504 -0.442
O 3.225 4.065 1.438
SMILES: C=C(C)/C=C/C=C\C=C/CO

25
C10H14O
C -0.797 2.217 -0.518
H 0.643 -1.519 0.286
H -1.149 1.620 2.235
C -0.172 1.022 -0.476
H -2.073 4.534 -0.531
C -2.051 1.842 1.664
O 0.919 -3.769 1.308
C 1.311 -1.648 -0.556
C 2.016 -2.784 -0.642
H -0.366 0.355 0.354
H 2.706 -2.925 -1.468
H 2.869 -3.989 0.895
C 0.756 0.595 -1.497
H 0.932 1.300 -2.302
C 1.416 -0.584 -1.534
C -1.737 2.707 0.479
H -2.762 2.336 2.322
H -0.595 2.879 -1.354
H -2.479 0.890 1.349
H -3.003 4.304 1.051
H 1.820 -4.857 -0.210
H 2.089 -0.763 -2.364
H 0.075 -3.764 0.851
C 1.935 -3.915 0.336
C -2.303 3.915 0.325
SMILES: C=C(C)/C=C/C=C\C=C\CO